# Geometry and vibrations (computed, gas phase, Å, at the energy minimum)

## C=CCC(=O)C(=O)Oc1ccccc1, C11H10O3

Frequencies (harmonic, cm-1): 13, 20, 52, 70, 74, 91, 184, 209, 264, 312, 382, 417, 417, 473, 497, 525, 568, 602, 623, 669, 700, 758, 806, 842, 844, 878, 921, 936, 955, 958, 982, 1004, 1020, 1021, 1044, 1058, 1094, 1152, 1173, 1183, 1228, 1250, 1295, 1322, 1327, 1341, 1348, 1452, 1474, 1492, 1529, 1644, 1650, 1685, 1787, 1794, 3078, 3141, 3148, 3167, 3189, 3198, 3207, 3214, 3218, 3243
Zero-point energy: 486 kJ/mol
Entropy at 298.15 K (vibrations below 60 cm^-1 counted as 60): 482.2 J/(mol K)
Rotational constants (GHz): 1.577, 0.376, 0.326

24
C=CCC(=O)C(=O)Oc1ccccc1
H 0.91 4.07 3.00
H 0.05 -3.32 -2.83
H -1.12 0.62 1.43
C -0.41 1.43 1.32
C 1.21 2.60 -0.04
H 2.14 4.31 0.86
H -0.72 2.23 3.28
H 1.73 2.69 -0.99
C 0.73 3.37 2.19
C 0.29 1.58 0.14
O 0.04 0.73 -0.94
H -0.68 -3.42 0.74
O 0.96 -1.03 0.15
C 0.11 -1.35 -2.08
O -0.00 -0.80 -3.15
C 0.42 -0.55 -0.81
C -1.53 -3.36 0.07
C 1.43 3.50 0.99
H -2.51 -3.52 0.49
C -1.37 -3.10 -1.23
H -2.23 -3.03 -1.88
H 0.77 -3.17 -1.20
C -0.03 -2.83 -1.86
C -0.18 2.33 2.35

## C=CCC(=O)C(=O)c1ccc(C#N)cc1, C12H9NO2

Frequencies (harmonic, cm-1): 22, 32, 56, 70, 77, 116, 172, 179, 213, 270, 285, 357, 388, 406, 426, 445, 535, 549, 558, 582, 634, 654, 659, 730, 788, 816, 859, 877, 907, 949, 956, 960, 987, 1004, 1020, 1039, 1088, 1130, 1174, 1202, 1220, 1252, 1291, 1315, 1325, 1332, 1344, 1436, 1452, 1475, 1541, 1607, 1655, 1685, 1727, 1766, 2282, 3077, 3140, 3148, 3165, 3205, 3210, 3218, 3230, 3243
Zero-point energy: 470 kJ/mol
Entropy at 298.15 K (vibrations below 60 cm^-1 counted as 60): 497.7 J/(mol K)
Rotational constants (GHz): 1.411, 0.290, 0.284

24
C=CCC(=O)C(=O)c1ccc(C#N)cc1
H -2.54 2.28 1.02
C 2.07 0.31 0.40
C -0.82 1.22 0.30
H 1.01 -3.37 2.25
C -0.28 0.47 -0.76
C 1.08 -0.12 -0.70
O 1.48 -0.92 -1.52
C 1.63 -2.81 1.55
H 3.31 -1.38 0.12
C -1.05 0.22 -1.89
H -0.22 1.42 1.17
H 3.78 -0.31 1.47
C -2.11 1.71 0.21
H -2.94 0.52 -2.87
C -2.34 0.71 -1.99
C -2.87 1.46 -0.94
H 1.90 -1.19 2.85
C 2.95 -0.78 0.95
N -5.28 2.38 -1.10
C -4.21 1.97 -1.03
O 2.11 1.47 0.74
H -0.62 -0.37 -2.69
C 2.12 -1.62 1.88
H 1.83 -3.26 0.59

## C=CCC(=O)C(=O)c1ccccc1, C11H10O2

Frequencies (harmonic, cm-1): 26, 32, 58, 71, 137, 159, 193, 270, 301, 366, 406, 411, 443, 472, 556, 622, 636, 644, 697, 712, 761, 840, 864, 906, 948, 953, 955, 963, 999, 1015, 1017, 1020, 1048, 1088, 1105, 1174, 1179, 1202, 1253, 1290, 1324, 1328, 1341, 1358, 1451, 1476, 1484, 1529, 1629, 1647, 1685, 1720, 1764, 3076, 3139, 3147, 3163, 3185, 3196, 3205, 3212, 3222, 3243
Zero-point energy: 474 kJ/mol
Entropy at 298.15 K (vibrations below 60 cm^-1 counted as 60): 458.7 J/(mol K)
Rotational constants (GHz): 1.488, 0.491, 0.472

23
C=CCC(=O)C(=O)c1ccccc1
H 0.70 2.75 -0.58
C 0.68 0.14 -0.91
C -1.65 0.38 0.01
C -2.45 2.56 0.66
O 1.80 0.59 -1.09
H 1.45 -3.19 -1.51
C 1.50 -2.54 0.54
H -3.24 3.18 1.07
H 0.72 -3.21 0.87
C 0.46 -1.33 -1.30
C -1.25 3.13 0.25
C 1.58 -2.28 -0.94
C -0.44 0.95 -0.40
H 2.52 -1.80 -1.18
H -3.59 0.74 0.85
O -0.55 -1.66 -1.89
H -1.10 4.19 0.34
C 2.30 -1.96 1.44
H 3.09 -1.28 1.13
H -1.81 -0.68 -0.10
C -0.25 2.33 -0.27
H 2.20 -2.16 2.49
C -2.65 1.19 0.54